**Computed isomers of C8H17N (gas phase, 298.15 K, ±0.4 kcal/mol)**

isomer	relative enthalpy (kcal/mol)
C/N=C(\C)CC(C)(C)C	0.0
CC/C(CC(C)C)=N/C	2.4